Conformers (calculated, isolated molecules, atoms numbered as in the SMILES, hydrogens last, ±0.1 kcal/mol):

**O=C1OC[C@H](CF)[C@@H]1c1ccc(Cl)cc1**

conformer: shape | relative energy (kcal/mol)
1: C4-C5-C6-F7 63°; C5-C8-C9-C10 -97° | 0.00
2: C4-C5-C6-F7 176°; C5-C8-C9-C10 92° | 0.63
3: C4-C5-C6-F7 -54°; C5-C8-C9-C10 -92° | 0.67
4: C4-C5-C6-F7 170°; C5-C8-C9-C10 84° | 2.29
5: C4-C5-C6-F7 -47°; C5-C8-C9-C10 -84° | 2.47

**O=C1OC[C@H](CF)[C@H]1c1ccc(F)cc1**

1: C4-C5-C6-F7 -60°; C5-C8-C9-C10 -102° | 0.00
2: C4-C5-C6-F7 62°; C5-C8-C9-C10 -108° | 0.75
3: C4-C5-C6-F7 -175°; C5-C8-C9-C10 -79° | 1.34
4: C4-C5-C6-F7 64°; C5-C8-C9-C10 14° | 1.66
5: C4-C5-C6-F7 -57°; C5-C8-C9-C10 -91° | 2.60